Calculated forces (eV/Å, ±0.009) and positions (Å), distorted molecules. Atoms in the order of the SMILES, hydrogens last

**COC[C@H]1C[C@H]1/C=C/CF**

Energy above the relaxed shape: 11.21 eV

atom Fx Fy Fz x y z
C1 -7.15 -2.59 -7.28 2.09 2.40 0.76
O2 4.40 0.64 0.70 0.67 1.70 1.24
C3 -3.47 0.37 -0.86 -0.20 1.56 0.22
C4 10.86 19.51 9.24 -1.60 0.58 0.86
C5 1.56 -4.36 -14.30 -2.35 0.08 0.00
C6 0.85 -8.52 5.26 -1.38 -0.70 0.71
C7 -6.70 1.81 -4.85 -0.14 -1.48 0.33
C8 11.64 -4.27 12.71 -0.26 -1.90 -1.00
C9 -1.87 -5.52 0.41 1.27 -2.49 -1.22
F10 1.33 2.01 -2.48 1.94 -1.69 -2.00
H11 -1.05 1.05 2.35 2.40 1.83 -0.30
H12 0.80 0.87 1.11 1.72 3.33 0.33
H13 3.98 -0.61 4.38 2.81 2.07 1.31
H14 -0.23 -1.59 0.29 -0.48 2.62 -0.16
H15 0.51 0.10 0.00 0.07 0.93 -0.63
H16 0.07 -3.23 -2.67 -1.82 1.40 1.86
H17 -2.03 1.22 2.95 -1.90 -0.03 -1.20
H18 -8.93 -1.24 0.80 -3.25 0.03 0.20
H19 0.45 -1.59 -0.71 -1.85 -0.99 1.68
H20 1.84 -0.96 0.81 0.46 -1.63 1.16
H21 -4.87 3.60 -8.05 -0.62 -1.56 -1.77
H22 -3.06 0.24 -1.35 2.09 -2.68 -0.33
H23 1.07 3.09 1.51 1.06 -3.65 -1.81

**O=C(O)[C@H]1C(=O)NC(=O)[C@@H]1[C@@H]1CO1**

Energy above the relaxed shape: 7.94 eV

atom Fx Fy Fz x y z
O1 2.22 -1.73 0.05 -0.20 2.27 -1.66
C2 -0.79 5.40 2.26 0.80 1.81 -1.15
O3 -3.87 -2.42 -2.09 1.99 2.76 -0.95
C4 -5.68 0.96 -12.26 0.74 0.61 -0.10
C5 -2.21 -3.08 9.59 1.38 0.71 1.01
O6 5.57 2.88 1.28 2.36 1.21 1.31
N7 2.33 2.26 4.70 0.56 -0.09 1.93
C8 18.21 6.82 -15.01 -0.78 -0.35 1.50
O9 -18.40 -5.92 14.98 -1.50 -0.57 2.20
C10 0.95 -5.33 0.76 -0.72 0.12 -0.03
C11 5.06 10.45 -3.87 -1.06 -1.20 -1.00
C12 -4.17 -4.39 -0.35 -1.50 -2.36 -0.56
O13 1.60 -0.42 0.21 -0.15 -2.25 -0.70
H14 1.92 -0.60 1.50 2.50 2.18 -0.44
H15 0.65 -2.29 -0.84 1.37 0.04 -0.72
H16 -0.25 -1.58 -5.26 0.66 0.25 3.23
H17 -1.66 1.99 -0.76 -1.41 0.87 -0.05
H18 -0.65 -1.23 2.13 -0.96 -0.81 -2.11
H19 0.07 -1.30 -1.12 -2.11 -2.91 -1.21
H20 -0.90 -0.47 4.10 -2.01 -2.26 0.29

**C1=C[C@H](c2cccs2)[C@H]([C@H]2CO2)CC1**

Energy above the relaxed shape: 1.95 eV

atom Fx Fy Fz x y z
C1 -3.91 -2.27 -3.14 2.39 1.29 0.97
C2 4.79 -4.23 -0.05 1.11 1.79 0.61
C3 1.18 -0.45 1.60 0.15 0.93 -0.22
C4 -4.29 -1.15 1.27 -1.04 0.68 0.59
C5 6.42 2.30 -5.50 -2.50 0.74 0.32
C6 -4.59 0.10 1.57 -3.29 0.37 1.29
C7 1.33 -1.44 2.25 -2.64 0.06 2.41
S8 -0.10 0.53 -0.01 -0.94 0.04 2.20
C9 -0.41 1.71 0.63 0.79 -0.37 -0.85
C10 3.24 2.18 -5.10 -0.30 -1.26 -1.31
C11 -0.35 0.84 -0.47 -0.75 -1.10 -2.71
O12 0.02 -0.78 0.65 0.19 -2.09 -2.42
C13 0.63 -0.96 0.64 1.70 -1.05 0.12
C14 -2.25 3.42 2.67 2.89 -0.21 0.50
H15 1.21 1.07 1.04 3.05 1.89 1.50
H16 -1.11 2.15 0.53 0.91 2.73 0.94
H17 -0.67 1.19 -2.03 -0.18 1.54 -0.98
H18 -0.22 -0.60 1.14 -2.74 1.16 -0.69
H19 0.75 -0.25 0.06 -4.39 0.47 1.24
H20 -0.01 0.02 0.06 -3.06 -0.28 3.35
H21 -0.18 -0.42 0.15 1.37 0.01 -1.72
H22 -2.66 -2.20 3.06 -0.90 -1.71 -0.68
H23 -0.29 -0.53 0.81 -0.38 -0.28 -3.37
H24 0.05 0.05 0.01 -1.73 -1.48 -2.98
H25 -0.26 0.09 -0.31 2.08 -2.00 -0.26
H26 0.33 0.36 -0.31 1.12 -1.35 1.02
H27 0.29 -0.68 0.43 3.39 -0.55 1.39
H28 1.06 -0.05 -1.66 3.62 -0.04 -0.21

**O=C(O)COC(=S)Cc1ccc(C(F)(F)F)cc1**

Energy above the relaxed shape: 0.59 eV

atom Fx Fy Fz x y z
O1 0.45 5.45 1.49 2.01 1.17 -1.30
C2 -0.88 -8.79 -2.34 2.15 2.44 -0.97
O3 1.33 2.10 -0.26 3.12 3.12 -1.44
C4 -0.63 1.27 0.91 1.24 3.09 -0.05
O5 0.28 -0.04 -0.13 0.10 2.34 0.30
C6 -0.02 0.01 -0.13 -0.86 2.19 -0.62
S7 0.00 -0.01 0.06 -0.87 2.89 -2.09
C8 0.00 -0.01 0.01 -1.92 1.26 -0.09
C9 0.02 -0.01 -0.03 -1.36 -0.12 0.17
C10 -0.02 0.02 -0.01 -0.78 -0.85 -0.87
C11 0.00 -0.01 0.01 -0.26 -2.11 -0.64
C12 0.01 0.01 -0.04 -0.30 -2.65 0.65
C13 0.02 0.02 -0.03 0.31 -3.99 0.89
F14 0.00 0.01 0.03 0.02 -4.86 -0.09
F15 -0.01 -0.01 0.00 1.65 -3.92 0.96
F16 -0.01 -0.02 0.01 -0.11 -4.54 2.04
C17 -0.01 0.01 0.02 -0.87 -1.93 1.69
C18 0.00 -0.01 -0.01 -1.39 -0.67 1.45
H19 -0.28 -0.30 0.10 3.67 2.58 -2.02
H20 -0.08 0.11 0.10 1.79 3.26 0.88
H21 -0.17 0.20 0.18 0.97 4.05 -0.50
H22 0.01 0.01 0.01 -2.72 1.22 -0.82
H23 0.00 0.00 0.00 -2.30 1.68 0.84
H24 0.01 -0.01 0.02 -0.74 -0.42 -1.86
H25 0.00 0.01 0.00 0.19 -2.67 -1.44
H26 0.00 0.00 0.01 -0.90 -2.36 2.68
H27 0.00 0.00 0.01 -1.83 -0.10 2.26